## Conformers (calculated, gas phase, atoms numbered as in the SMILES, hydrogens last, ±0.004 eV)

### C=C[C@H](S/C=C\C(N)=O)c1ccc(OC)cc1

conformer	shape	energy above the lowest (eV)
1	C1-C2-C3-S4 -109°; C2-C3-S4-C5 -175°; C3-S4-C5-C6 -179°; C5-C6-C7-N8 180°; C6-C7-N8-H24 11°	0.000
2	C1-C2-C3-S4 -114°; C2-C3-S4-C5 63°; C3-S4-C5-C6 165°; C5-C6-C7-N8 -17°; C6-C7-N8-H24 -16°	0.038
3	C1-C2-C3-S4 -110°; C2-C3-S4-C5 -174°; C3-S4-C5-C6 -163°; C5-C6-C7-N8 16°; C6-C7-N8-H24 14°	0.055
4	C1-C2-C3-S4 8°; C2-C3-S4-C5 68°; C3-S4-C5-C6 167°; C5-C6-C7-N8 -17°; C6-C7-N8-H24 -173°	0.072
5	C1-C2-C3-S4 -108°; C2-C3-S4-C5 -171°; C3-S4-C5-C6 164°; C5-C6-C7-N8 -13°; C6-C7-N8-H24 -173°	0.083

### C=C[C@H](S/C=C/C(N)=O)c1ccccc1

conformer	shape	energy above the lowest (eV)
1	C1-C2-C3-S4 -114°; C2-C3-S4-C5 60°; C3-S4-C5-C6 167°; C5-C6-C7-N8 -180°; C6-C7-N8-H22 -175°	0.000
2	C1-C2-C3-S4 -109°; C2-C3-S4-C5 -175°; C3-S4-C5-C6 -178°; C5-C6-C7-N8 178°; C6-C7-N8-H22 176°	0.034
3	C1-C2-C3-S4 -109°; C2-C3-S4-C5 -175°; C3-S4-C5-C6 176°; C5-C6-C7-N8 177°; C6-C7-N8-H22 -172°	0.035
4	C1-C2-C3-S4 1°; C2-C3-S4-C5 -71°; C3-S4-C5-C6 176°; C5-C6-C7-N8 -179°; C6-C7-N8-H22 12°	0.040
5	C1-C2-C3-S4 129°; C2-C3-S4-C5 67°; C3-S4-C5-C6 -170°; C5-C6-C7-N8 180°; C6-C7-N8-H22 -8°	0.057

### C=C[C@H](S/C=C/C)C(=C)C

conformer	shape	energy above the lowest (eV)
1	C1-C2-C3-S4 -118°; C2-C3-S4-C5 179°; C3-S4-C5-C6 -139°; C2-C3-C8-C9 -129°	0.000
2	C1-C2-C3-S4 -119°; C2-C3-S4-C5 -71°; C3-S4-C5-C6 136°; C2-C3-C8-C9 7°	0.002
3	C1-C2-C3-S4 -1°; C2-C3-S4-C5 -71°; C3-S4-C5-C6 144°; C2-C3-C8-C9 24°	0.004
4	C1-C2-C3-S4 -114°; C2-C3-S4-C5 63°; C3-S4-C5-C6 135°; C2-C3-C8-C9 -128°	0.009
5	C1-C2-C3-S4 0°; C2-C3-S4-C5 -71°; C3-S4-C5-C6 -175°; C2-C3-C8-C9 20°	0.025

### C=C[C@H](S/C=C\C)C(=C)C

conformer	shape	energy above the lowest (eV)
1	C1-C2-C3-S4 -1°; C2-C3-S4-C5 -69°; C3-S4-C5-C6 153°; C2-C3-C8-C9 23°	0.000
2	C1-C2-C3-S4 -119°; C2-C3-S4-C5 -70°; C3-S4-C5-C6 153°; C2-C3-C8-C9 2°	0.003
3	C1-C2-C3-S4 1°; C2-C3-S4-C5 -74°; C3-S4-C5-C6 -163°; C2-C3-C8-C9 20°	0.010
4	C1-C2-C3-S4 -119°; C2-C3-S4-C5 -180°; C3-S4-C5-C6 178°; C2-C3-C8-C9 -125°	0.011
5	C1-C2-C3-S4 6°; C2-C3-S4-C5 70°; C3-S4-C5-C6 173°; C2-C3-C8-C9 -114°	0.050

### C=C[C@H](S/C=C/C)C(C)C

conformer	shape	energy above the lowest (eV)
1	C1-C2-C3-S4 -112°; C2-C3-S4-C5 64°; C3-S4-C5-C6 139°; C2-C3-C8-C9 -177°	0.000
2	C1-C2-C3-S4 -115°; C2-C3-S4-C5 66°; C3-S4-C5-C6 138°; C2-C3-C8-C9 58°	0.007
3	C1-C2-C3-S4 -115°; C2-C3-S4-C5 69°; C3-S4-C5-C6 141°; C2-C3-C8-C9 68°	0.028
4	C1-C2-C3-S4 5°; C2-C3-S4-C5 72°; C3-S4-C5-C6 171°; C2-C3-C8-C9 -164°	0.083

### C=C[C@H](S/C=C/C)c1ccc(C(F)(F)F)cc1

conformer	shape	energy above the lowest (eV)
1	C1-C2-C3-S4 -112°; C2-C3-S4-C5 62°; C3-S4-C5-C6 136°; C2-C3-C8-C9 -120°; C10-C11-C12-F13 88°	0.000
2	C1-C2-C3-S4 125°; C2-C3-S4-C5 173°; C3-S4-C5-C6 -136°; C2-C3-C8-C9 -109°; C10-C11-C12-F13 -152°	0.009
3	C1-C2-C3-S4 125°; C2-C3-S4-C5 173°; C3-S4-C5-C6 -134°; C2-C3-C8-C9 74°; C10-C11-C12-F13 -134°	0.010
4	C1-C2-C3-S4 -111°; C2-C3-S4-C5 -174°; C3-S4-C5-C6 -130°; C2-C3-C8-C9 62°; C10-C11-C12-F13 -163°	0.012
5	C1-C2-C3-S4 -121°; C2-C3-S4-C5 -75°; C3-S4-C5-C6 129°; C2-C3-C8-C9 6°; C10-C11-C12-F13 -126°	0.031